Calculated positions (Å) and forces (kcal/mol/Å, ±0.2), distorted molecules. Atoms in the order of the SMILES, hydrogens last

C=C/C=C(/C=O)C(=O)c1ccc(C)cc1:

Energy above the relaxed shape: 6.6 kcal/mol

27
positions, forces
C 1.935 -2.073 2.471 -0.5 0.4 -1.3
C 1.699 -1.083 1.597 0.6 -1.2 1.1
C 1.909 0.303 1.959 0.0 0.5 -0.6
C 1.738 1.390 1.177 1.2 0.1 0.8
C 2.133 2.720 1.720 -0.3 0.1 -0.5
O 2.407 2.913 2.883 0.2 0.1 0.3
C 1.343 1.384 -0.259 -0.7 0.3 3.1
O 2.026 2.021 -1.046 -0.2 -0.3 0.3
C 0.121 0.666 -0.707 13.9 2.7 -33.7
C 0.029 0.417 -2.122 -118.4 -45.0 99.4
C -1.173 -0.250 -2.524 36.7 17.5 -5.8
C -2.193 -0.616 -1.642 6.5 3.1 1.5
C -3.442 -1.278 -2.147 0.7 0.0 -1.9
C -2.036 -0.330 -0.286 0.0 0.0 0.1
C -0.889 0.300 0.182 1.0 -0.8 -8.0
H 2.283 -1.860 3.472 0.1 0.1 0.4
H 1.787 -3.109 2.201 0.0 0.4 0.1
H 1.356 -1.317 0.599 -0.1 0.1 -0.2
H 2.296 0.495 2.955 -0.2 0.0 0.2
H 2.155 3.536 0.982 0.0 -0.3 0.3
H 0.752 0.689 -2.749 63.0 23.6 -55.0
H -1.276 -0.471 -3.578 -3.4 -1.9 -1.3
H -3.916 -1.871 -1.368 0.0 0.0 0.5
H -3.225 -1.928 -2.993 -0.1 0.2 0.3
H -4.161 -0.530 -2.482 -0.2 0.1 0.0
H -2.816 -0.605 0.410 -0.4 -0.1 0.1
H -0.783 0.510 1.237 0.9 0.3 -0.5

C=COCN(C)C:

Energy above the relaxed shape: 23.1 kcal/mol

18
positions, forces
C 1.618 1.834 1.709 -0.3 -0.8 -0.4
C 0.645 2.003 0.809 0.9 0.4 0.6
O -0.003 1.054 0.102 -0.5 -2.4 0.6
C 0.405 -0.304 0.354 0.0 1.9 27.1
N -0.338 -1.211 -0.438 16.9 23.8 37.1
C -0.014 -0.882 -1.758 -85.6 -132.3 -86.1
C -1.756 -1.220 -0.119 -1.6 1.0 -5.1
H 2.014 0.871 1.989 -0.1 0.3 0.0
H 2.030 2.709 2.183 0.2 0.5 0.2
H 0.276 2.986 0.556 -0.2 0.0 -0.1
H 1.468 -0.390 0.117 -0.7 -0.4 0.3
H 0.243 -0.519 1.412 1.5 1.6 2.0
H -0.565 -1.880 -2.395 31.7 57.1 27.9
H -0.521 -0.113 -2.256 -8.1 41.8 -4.4
H 0.965 -1.064 -2.061 42.7 8.0 1.7
H -2.262 -0.294 -0.413 0.6 -0.7 0.4
H -1.885 -1.362 0.953 1.8 0.2 -0.8
H -2.230 -2.053 -0.635 0.8 0.0 -1.0

C[Si](C)(C)[C@H](c1ccccc1)S(C)(=O)=O:

Energy above the relaxed shape: 130.0 kcal/mol

33
positions, forces
C -0.950 1.027 -2.280 -33.1 -17.9 20.2
Si -1.431 1.184 -0.433 55.0 -56.1 -44.1
C -2.705 -0.087 0.024 -1.8 110.9 -48.9
C -1.838 2.854 -0.087 -54.2 59.2 49.8
C 0.382 0.774 0.274 -83.2 -30.3 54.4
C 0.735 -0.606 -0.084 80.7 -7.5 -44.4
C 0.171 -1.745 0.411 194.0 -44.5 -191.9
C 0.581 -3.083 -0.239 51.5 46.2 -6.8
C 1.665 -3.147 -1.126 -0.8 73.9 32.8
C 2.455 -1.944 -1.470 -159.9 13.5 104.1
C 1.992 -0.696 -1.035 -45.3 -28.9 31.4
S 0.245 0.939 2.052 30.4 -342.9 -14.0
C 1.787 0.383 2.728 101.1 -2.0 -99.0
O 0.204 2.195 2.412 -40.6 287.5 67.0
O -0.653 -0.113 2.627 13.4 60.7 -40.6
H -1.894 1.212 -2.781 -2.3 12.5 -12.3
H -0.754 -0.003 -2.564 10.1 -4.0 3.4
H -0.166 1.674 -2.626 5.0 8.2 -2.5
H -2.504 -0.964 -0.376 20.8 -97.9 -36.1
H -2.950 -0.079 0.986 -10.8 -10.0 97.7
H -3.603 0.307 -0.428 -10.3 1.0 -14.6
H -0.967 3.539 -0.295 -27.2 -11.0 8.7
H -2.116 2.822 1.081 16.9 14.9 -55.3
H -2.826 3.179 -0.629 46.0 -9.2 20.5
H 1.039 1.499 -0.030 38.0 39.1 -19.2
H -0.542 -2.041 0.887 -192.6 -24.7 145.7
H 0.193 -4.055 0.062 -11.5 12.9 5.0
H 2.095 -4.034 -1.468 1.9 -35.2 -12.0
H 3.143 -2.109 -2.123 105.9 -8.8 -86.4
H 2.473 0.245 -1.344 -7.9 -11.8 6.0
H 1.852 0.590 3.778 -6.6 -10.7 11.5
H 2.655 1.098 2.215 -49.5 -30.3 30.2
H 2.190 -0.644 2.268 -33.1 43.1 39.6

O/C(=C\Br)CC1CCC1:

Energy above the relaxed shape: 191.6 kcal/mol

20
positions, forces
O 0.723 -1.309 2.335 313.6 599.8 -374.0
C 0.417 -1.305 1.077 -108.2 -288.1 19.1
C -0.261 -2.782 0.800 47.6 128.3 -36.9
Br -0.723 -4.000 2.114 -2.5 4.6 4.0
C 1.068 -0.718 0.004 5.7 84.7 11.9
C 0.471 0.643 0.045 -90.0 72.0 -25.8
C -1.169 0.895 -0.370 86.9 -54.3 -124.0
C -0.799 2.185 -1.302 38.7 -25.5 239.4
C 0.653 1.575 -1.049 26.1 117.5 -138.7
H 0.464 -1.824 2.759 -275.9 -534.2 420.5
H -0.535 -2.991 -0.248 -1.6 -3.0 19.4
H 0.926 -1.202 -0.893 -19.9 -24.1 -44.1
H 2.101 -0.595 0.097 44.1 -2.9 14.0
H 0.589 1.297 0.908 7.5 -23.4 18.4
H -1.406 0.119 -1.184 10.4 11.3 28.3
H -1.788 0.672 0.371 -73.3 6.6 73.9
H -1.011 3.027 -0.521 16.8 -17.6 -38.3
H -1.286 2.408 -2.127 -43.0 6.5 -95.9
H 0.785 1.141 -2.063 16.7 -10.4 16.1
H 1.302 2.539 -1.060 0.0 -48.0 12.9

N[C@H](CC(F)F)c1ccc(F)cc1:

Energy above the relaxed shape: 6.3 kcal/mol

23
positions, forces
N -0.913 -1.264 1.951 -0.2 -0.1 0.0
C -0.809 -0.989 0.518 -0.4 -0.8 0.1
C 0.113 -2.051 -0.084 0.0 0.3 0.3
C 0.323 -1.886 -1.562 0.1 -0.2 -1.4
F -0.869 -1.985 -2.221 0.2 0.2 0.5
F 1.115 -2.887 -2.030 -0.2 0.2 0.4
C -0.261 0.402 0.303 0.9 0.4 0.1
C 0.840 0.851 1.036 -1.6 -1.0 -0.7
C 1.381 2.108 0.806 5.6 11.0 -1.2
C 0.807 2.909 -0.166 22.5 53.7 -10.1
F 1.379 4.248 -0.415 -31.8 -74.4 13.9
C -0.286 2.503 -0.907 4.2 10.1 -2.1
C -0.816 1.238 -0.661 1.0 -0.1 0.9
H -1.312 -2.183 2.100 0.4 0.5 -0.2
H -1.538 -0.597 2.385 0.0 0.0 0.2
H -1.773 -1.048 0.002 0.1 0.1 0.0
H 1.084 -2.004 0.409 0.1 0.0 -0.1
H -0.304 -3.047 0.079 -0.3 -0.1 0.1
H 0.776 -0.938 -1.846 0.0 0.0 0.0
H 1.262 0.211 1.799 0.1 0.8 -0.4
H 2.231 2.472 1.364 -0.4 -0.5 0.0
H -0.706 3.162 -1.651 -0.3 -0.4 0.0
H -1.670 0.901 -1.233 0.0 0.3 -0.3

O=C(O)C(=S)C[SiH3]:

Energy above the relaxed shape: 5.5 kcal/mol

13
positions, forces
O -0.454 1.266 1.715 57.0 64.1 47.8
C -1.191 0.555 1.173 -22.2 -62.7 -45.3
O -2.493 0.642 1.240 -29.5 -2.5 -2.2
C -0.637 -0.596 0.320 11.7 -4.5 -7.1
S -1.665 -1.599 -0.419 -7.2 -8.4 -6.1
C 0.856 -0.681 0.201 -43.8 27.9 -30.2
Si 1.442 0.425 -1.249 -29.1 -1.2 1.8
H -2.875 -0.087 0.703 4.6 5.8 3.9
H 1.250 -0.283 1.080 24.2 11.1 33.3
H 1.165 -1.654 -0.043 8.8 -31.3 -0.3
H 2.874 0.494 -1.211 17.5 0.9 -1.1
H 0.822 1.754 -1.063 3.3 -0.4 -1.4
H 0.936 -0.153 -2.530 4.7 1.3 7.1

CN(C)C[C@](N)(O)C(N)=O:

Energy above the relaxed shape: 36.2 kcal/mol

23
positions, forces
C -1.036 -0.921 -1.868 -11.7 19.2 65.1
N -0.347 -1.245 -0.506 17.2 22.4 -88.1
C 0.472 -2.452 -0.784 45.2 92.6 -22.3
C 0.557 -0.094 -0.249 -47.8 6.0 -58.2
C -0.215 0.976 0.438 -26.4 21.0 23.5
N -0.986 0.367 1.529 -38.9 33.0 -3.4
O -0.976 1.760 -0.426 -50.6 -25.8 -18.2
C 0.722 1.982 0.980 91.6 -18.9 122.4
N 1.287 1.631 2.239 -33.0 -26.2 8.2
O 1.217 2.943 0.466 -16.1 30.3 -50.7
H -0.370 -0.791 -2.698 15.7 3.4 -5.1
H -1.684 -0.035 -1.714 15.0 -10.7 -5.9
H -1.670 -1.737 -2.034 -21.5 -29.0 -12.4
H -0.142 -3.196 -1.044 -51.7 -66.7 -25.2
H 1.279 -2.292 -1.582 -25.8 -2.6 18.5
H 0.953 -2.669 0.098 28.3 -18.6 45.9
H 1.114 0.391 -1.095 -19.2 -16.1 0.4
H 1.282 -0.430 0.343 67.4 -30.6 65.4
H -1.395 -0.496 1.151 3.3 10.8 4.1
H -1.790 1.030 1.820 42.4 -33.4 -17.4
H -0.495 2.538 -0.650 18.1 21.6 -4.4
H 1.951 2.232 2.736 -15.4 -4.3 -20.5
H 0.794 0.920 2.818 13.8 22.5 -21.7

CP(C)[C@H](CN)CBr:

Energy above the relaxed shape: 29.6 kcal/mol

21
positions, forces
C 0.863 -1.595 -1.698 42.3 82.1 -4.4
P 0.343 -1.176 0.036 -63.1 -7.6 -31.1
C 1.877 -0.834 0.762 76.4 17.4 15.0
C -0.297 0.582 -0.265 -33.4 -14.0 55.7
C -0.538 1.274 1.166 26.2 -89.0 -40.5
N -1.540 0.492 1.856 -41.7 126.5 -26.1
C -1.593 0.566 -1.080 25.0 58.4 76.6
Br -2.106 2.433 -1.580 0.8 -19.5 4.5
H 1.532 -2.421 -1.620 1.4 -22.1 -8.3
H 1.574 -0.688 -2.147 -40.9 -47.2 24.8
H 0.018 -1.681 -2.367 0.6 -11.4 -1.3
H 1.824 -0.483 1.811 -3.1 -7.9 -12.5
H 2.517 -1.755 0.743 -13.5 15.9 2.9
H 2.453 -0.054 0.193 -8.9 -12.3 9.7
H 0.521 1.065 -0.692 26.7 25.1 -30.2
H 0.418 1.291 1.661 13.0 1.1 7.6
H -0.802 2.254 0.990 -26.1 47.0 -3.8
H -1.320 -0.364 2.131 37.2 -100.2 28.0
H -1.820 1.041 2.644 -11.1 -3.0 11.7
H -1.489 0.068 -1.927 11.2 -42.8 -91.7
H -2.363 0.104 -0.512 -18.7 3.6 13.4